Calculated geometry of CC(C)(C)[C@H]1[C@H](C(=O)N[C@H]2CCCCCCO2)CNC[C@@H]1NO, C17H33N3O3 (isolated molecules, Å, at the energy minimum)

Rotational constants (GHz): 0.570, 0.139, 0.134

56
CC(C)(C)[C@H]1[C@H](C(=O)N[C@H]2CCCCCCO2)CNC[C@@H]1NO
H 4.331 1.949 4.156
C -1.288 -3.303 -2.811
C 2.553 1.011 3.462
H -0.130 -0.878 -2.540
H 2.870 2.940 -0.264
N -1.620 -0.563 1.138
H 2.380 0.195 0.959
H 5.115 2.765 0.742
H 3.720 1.467 -0.725
H 2.900 2.931 4.360
H -1.761 -3.943 -3.556
H -3.795 0.356 -1.226
N -2.049 1.441 -0.898
H -1.018 -2.264 -0.559
H -0.833 -3.941 -2.051
O -1.143 -1.773 1.729
C 3.781 3.067 2.408
H -0.245 -1.826 1.365
H -3.288 -1.536 0.273
H -2.989 -3.762 -0.648
C -0.593 -0.483 -1.630
O 1.334 1.892 1.531
H 4.567 3.764 2.703
C -1.606 -1.520 -1.097
C -1.268 0.853 -1.977
H -1.945 0.694 -2.814
C 2.059 1.157 0.563
H 0.604 1.925 3.395
H 0.739 1.638 -0.979
H 4.687 1.286 1.554
H -2.263 -1.042 -3.919
N 1.175 0.848 -0.537
H -1.434 1.644 -0.117
H 0.664 0.306 2.680
H 2.359 0.557 4.437
C 0.567 -0.362 -0.634
H -3.739 -0.879 -2.956
C 3.407 2.262 3.661
O 0.981 -1.334 -0.010
C -3.391 -3.251 -1.524
H -3.730 -4.008 -2.233
C -2.328 -2.368 -2.184
C -3.058 0.494 -0.434
H -3.585 0.942 0.411
H -3.501 -2.285 -3.984
H 3.116 0.263 2.899
H -0.542 1.585 -2.336
H -4.265 -2.678 -1.214
C 3.245 1.983 0.111
H 2.933 3.671 2.091
H -2.205 -0.173 1.870
C 1.211 1.247 2.794
C 4.280 2.241 1.209
H -0.489 -2.755 -3.310
C -2.993 -1.585 -3.318
C -2.481 -0.860 -0.018